Reaction thermochemistry, computed (gas phase, 298.15 K, machine-learned potential, ±0.7 kcal/mol)

| reaction | type | heat of reaction (kcal/mol) | ΔG (kcal/mol) |
| --- | --- | --- | --- |
| CC(=O)N1CCC(C2CC2)CC1 + ClCl ⇌ CC(=O)N1CCC(C2CC2)C(Cl)C1 + Cl | chlorination of a saturated carbon | -31.4 | -30.5 |
| CC(=O)N1CCC(C2CC2)CC1 + [H][H] ⇌ CCCC1CCN(C(C)=O)CC1 | opening of the three-membered ring with hydrogen | -35.3 | -27.7 |
| CC(=O)N1CCC(C2CC2)CC1 + ClCl ⇌ CC(=O)N1CCC(C2CC2)CC1Cl + Cl | chlorination of a saturated carbon | -33.8 | -33.1 |
| CC(=O)N1CCC(C2CC2)CC1 + C ⇌ CC + O=CN1CCC(C2CC2)CC1 | exchange of groups with methane | 6.2 | 5.3 |
| CC(=O)N1CCC(C2CC2)CC1 + [H][H] ⇌ CC(=O)N1CCC(C(C)C)CC1 | opening of the three-membered ring with hydrogen | -35.8 | -27.8 |